Computed reaction enthalpies from bond strengths (gas phase, 298.15 K, bond dissociation enthalpies in kcal/mol, ±0.5 kcal/mol)

C=NC(=O)CCC(=O)O + hydrogen fluoride, F → O=C(O)F + C=NC(=O)CC
Broken: C-C in C=NC(=O)CCC(=O)O 94.8, F-H in hydrogen fluoride, F 136.3
Formed: C-F in O=C(O)F 121.6, C-H in C=NC(=O)CC 100.5
ΔH = 231.1 - 222.1 = 9.0 kcal/mol